# Geometry (computed, isolated molecules, Å, at the energy minimum)

26
C7H15NO2S
C -0.5249 -0.2230 1.6663
O -0.5703 -0.3389 -0.7261
H -2.0077 1.9126 1.1349
H -1.2999 -1.2308 -2.9704
C 0.6655 2.3047 -0.8344
H 0.0053 -2.4394 -3.1477
H 1.1311 0.1291 0.3324
H -1.4692 3.3111 0.2186
H 0.2555 2.0045 -1.8073
C -1.4728 2.2232 0.2413
H -1.6085 -0.1162 1.6628
C 1.5543 -2.0021 2.0740
C -0.6427 -1.9221 -2.4492
C 0.0683 0.3487 0.3903
C 0.1890 -1.1921 -1.4381
H 2.0538 -1.7386 1.1446
H -0.1240 0.3269 2.5176
H -1.2654 -2.6443 -1.9229
N -0.0934 1.7608 0.2813
O 1.3733 -1.3492 -1.2751
H 0.6528 3.3914 -0.7774
H 1.6976 1.9647 -0.7749
H 1.8551 -1.3327 2.8781
S -0.2362 -1.9883 1.8782
H 1.8265 -3.0198 2.3436
H -2.0134 1.8597 -0.6403

Structure: CSC[C@@H](OC(C)=O)N(C)C